Bond strengths, calculated (gas phase, 298.15 K, ±0.4 kcal/mol):

CC(=O)OCC(=O)CS

bond	radicals formed	bond dissociation enthalpy (kcal/mol)
C-S	[CH2]C(=O)COC(C)=O + sulfanyl radical, [SH]	68.2
C-C	CC(=O)OC[C]=O + [CH2]S	77.4
C-O	CC([O])=O + [CH2]C(=O)CS	81.0
C-H	CC(=O)OCC(=O)[CH]S + hydrogen atom, [H]	81.6
C-C	[CH2]OC(C)=O + O=[C]CS	81.8
S-H	CC(=O)OCC(=O)C[S] + hydrogen atom, [H]	87.1
C-H	CC(=O)O[CH]C(=O)CS + hydrogen atom, [H]	89.1
C-C	methyl radical, [CH3] + O=[C]OCC(=O)CS	96.2
C-O	acetyl radical, C[C]=O + [O]CC(=O)CS	98.8
C-H	[CH2]C(=O)OCC(=O)CS + hydrogen atom, [H]	98.9

OB(O)OCF

bond	radicals formed	bond dissociation enthalpy (kcal/mol)
C-H	OB(O)O[CH]F + hydrogen atom, [H]	99.8
C-O	[O]B(O)O + [CH2]F	103.7
C-F	[CH2]OB(O)O + fluorine atom, [F]	115.9
O-H	[O]B(O)OCF + hydrogen atom, [H]	120.5
B-O	O[B]O + [O]CF	132.9
B-O	hydroxyl radical, [OH] + O[B]OCF	150.0